Calculated positions (Å), relaxed molecules. Atoms in no particular order

20
C6H10N2O2
H -1.672 1.298 0.564
H -2.091 0.363 -3.022
C -0.910 -1.089 0.623
C 1.347 -0.363 1.415
C -1.698 1.756 -1.611
H 2.975 -1.562 2.128
O 0.852 0.709 1.677
H 0.971 -1.917 -0.008
H 0.502 -2.307 1.651
H 3.267 -0.762 0.593
H -0.541 0.782 -2.953
N -1.048 -0.321 -0.546
O -1.845 -1.426 1.307
H 3.292 0.194 2.093
C -1.472 0.871 -0.420
H -2.720 2.136 -1.552
C 2.818 -0.635 1.578
H -1.055 2.632 -1.498
N -1.479 1.162 -2.913
C 0.510 -1.520 0.897

Bonds of each atom but hydrogen, with their lengths:
C3: N12 1.405, O13 1.207, C20 1.509
C4: O7 1.209, C17 1.505, C20 1.519
C5: C15 1.501, H16 1.092, H18 1.093, N19 1.448
O7: C4 1.209
N12: C3 1.405, C15 1.271
O13: C3 1.207
C15: H1 1.091, C5 1.501, N12 1.271
C17: C4 1.505, H6 1.089, H10 1.090, H14 1.085
N19: H2 1.012, C5 1.448, H11 1.013
C20: C3 1.509, C4 1.519, H8 1.090, H9 1.090

Double bonds: C3=O13, C4=O7, N12=C15

SMILES: CC(=O)CC(=O)/N=C/CN

Atoms in the order of the SMILES: C17, C4, O7, C20, C3, O13, N12, C15, C5, N19


15
C5H8N2
C -0.427 -0.721 0.944
C 0.580 -0.461 -1.946
H -1.234 2.105 -0.335
H -1.159 -0.669 1.739
N 0.247 -1.142 -2.819
C -0.730 1.718 0.553
H -0.380 -2.731 1.146
H 1.897 -0.106 -0.385
C -0.091 0.392 0.280
H -1.468 1.639 1.349
H 0.392 -2.189 -0.210
N 0.148 -1.975 0.745
H 1.230 1.341 -1.129
C 0.982 0.339 -0.784
H 0.013 2.461 0.851

Bonds of each atom but hydrogen, with their lengths:
C1: H4 1.082, C9 1.339, N12 1.394
C2: N5 1.156, C14 1.467
N5: C2 1.156
C6: H3 1.092, C9 1.497, H10 1.088, H15 1.092
C9: C1 1.339, C6 1.497, C14 1.512
N12: C1 1.394, H7 1.006, H11 1.009
C14: C2 1.467, H8 1.093, C9 1.512, H13 1.088

Double bond: C1=C9
Triple bond: C2#N5

SMILES: C/C(=C/N)CC#N

Atoms in the order of the SMILES: C6, C9, C1, N12, C14, C2, N5


20
C5H11NO3
C -1.199 1.713 -0.937
H 1.675 -1.145 -2.047
C 2.188 -0.935 -1.110
H -1.291 2.383 -1.790
H 0.894 1.401 -1.314
H -0.159 0.209 -2.060
C 0.218 -0.131 0.005
N -0.588 -0.162 0.984
H -0.199 -2.102 1.703
C -0.310 -1.081 2.067
H -1.028 2.321 -0.043
O -2.410 1.003 -0.844
C -0.003 0.797 -1.154
O 1.290 -0.964 -0.006
H -2.322 0.462 -0.050
O -1.381 -1.099 2.974
H -1.613 -0.186 3.157
H 2.701 0.023 -1.178
H 2.913 -1.717 -0.915
H 0.622 -0.788 2.560

Bonds of each atom but hydrogen, with their lengths:
C1: H4 1.089, H11 1.095, O12 1.407, C13 1.522
C3: H2 1.089, O14 1.423, H18 1.089, H19 1.084
C7: N8 1.268, C13 1.501, O14 1.358
N8: C7 1.268, C10 1.447
C10: N8 1.447, H9 1.090, O16 1.404, H20 1.094
O12: C1 1.407, H15 0.965
C13: C1 1.522, H5 1.093, H6 1.091, C7 1.501
O14: C3 1.423, C7 1.358
O16: C10 1.404, H17 0.960

Double bond: C7=N8

SMILES: CO/C(CCO)=N\CO

Atoms in the order of the SMILES: C3, O14, C7, C13, C1, O12, N8, C10, O16


19
C6H9ClO2S
H 0.753 -2.371 0.880
H -2.046 2.688 -1.508
C -2.333 1.851 0.459
H 3.085 -2.503 1.824
C -1.882 1.750 -0.982
S -0.113 1.411 -1.080
H 3.657 -1.281 0.575
O -1.156 -0.945 -0.528
C 1.485 -1.631 0.581
C 1.228 -0.969 -0.744
H 1.229 -1.720 -1.536
Cl -4.075 2.243 0.515
H -2.410 0.950 -1.495
C 2.833 -1.708 1.134
C -0.142 -0.325 -0.743
H -2.199 0.906 0.976
H 2.005 -0.234 -0.950
H -1.809 2.642 0.987
O 1.890 -0.754 1.633

Bonds of each atom but hydrogen, with their lengths:
C3: C5 1.513, Cl12 1.786, H16 1.085, H18 1.086
C5: H2 1.088, C3 1.513, S6 1.804, H13 1.087
S6: C5 1.804, C15 1.769
O8: C15 1.208
C9: H1 1.083, C10 1.503, C14 1.459, O19 1.428
C10: C9 1.503, H11 1.091, C15 1.514, H17 1.089
Cl12: C3 1.786
C14: H4 1.082, H7 1.083, C9 1.459, O19 1.431
C15: S6 1.769, O8 1.208, C10 1.514
O19: C9 1.428, C14 1.431

Double bond: O8=C15

SMILES: O=C(C[C@H]1CO1)SCCCl

Atoms in the order of the SMILES: O8, C15, C10, C9, C14, O19, S6, C5, C3, Cl12